Electron affinities of radicals (computed, gas phase, 298.15 K, ±0.5 kcal/mol):

| radical | anion | electron affinity (kcal/mol) |
| --- | --- | --- |
| CSC1=C[N]C(C)=N1 | CSc1c[n-]c(C)n1 | 53.8 |
| CS(=O)(=O)c1nc(C[O])c[nH]1 | CS(=O)(=O)c1nc(C[O-])c[nH]1 | 54.3 |
| CSC1=C[N]C(C(C)(C)C)=N1 | CSc1c[n-]c(C(C)(C)C)n1 | 55.9 |
| CS(=O)(=O)c1nc([O])c[nH]1 | CS(=O)(=O)c1nc([O-])c[nH]1 | 55.9 |
| CS(=O)(=O)c1nc([S])c[nH]1 | CS(=O)(=O)c1nc([S-])c[nH]1 | 58.2 |
| [CH2]S(=O)(=O)c1nc(C2CC2)c[nH]1 | [CH2-]S(=O)(=O)c1nc(C2CC2)c[nH]1 | 59.0 |
| [CH2]S(=O)(=O)c1nc(S)c[nH]1 | [CH2-]S(=O)(=O)c1nc(S)c[nH]1 | 63.0 |
| [CH2]S(=O)(=O)c1nc(CO)c[nH]1 | [CH2-]S(=O)(=O)c1nc(CO)c[nH]1 | 63.1 |
| [CH2]S(=O)(=O)c1nc(O)c[nH]1 | [CH2-]S(=O)(=O)c1nc(O)c[nH]1 | 63.7 |
| CSC1=C[N]C(Br)=N1 | CSc1c[n-]c(Br)n1 | 64.7 |
| [CH2]S(=O)(=O)c1nc(C=O)c[nH]1 | [CH2-]S(=O)(=O)c1nc(C=O)c[nH]1 | 65.1 |
| [CH2]S(=O)(=O)c1nc(C(N)=O)c[nH]1 | [CH2-]S(=O)(=O)c1nc(C(N)=O)c[nH]1 | 66.4 |
| CSC1=C[N]C(C(N)=O)=N1 | CSc1c[n-]c(C(N)=O)n1 | 68.5 |
| [CH2]S(=O)(=O)c1nc([N+](=O)[O-])c[nH]1 | [CH2-]S(=O)(=O)c1nc([N+](=O)[O-])c[nH]1 | 71.7 |
| [CH2]S(=O)(=O)c1nc(C(=O)O)c[nH]1 | [CH2-]S(=O)(=O)c1nc(C(=O)O)c[nH]1 | 71.7 |
| CS(=O)(=O)C1=NC(O)=C[N]1 | CS(=O)(=O)c1nc(O)c[n-]1 | 72.8 |
| CS(=O)(=O)c1nc(C([NH])=O)c[nH]1 | CS(=O)(=O)c1nc(C([NH-])=O)c[nH]1 | 73.9 |
| CS(=O)(=O)C1=NC(C2CC2)=C[N]1 | CS(=O)(=O)c1nc(C2CC2)c[n-]1 | 75.9 |
| CSc1c[nH]c(C([NH])=O)n1 | CSc1c[nH]c(C([NH-])=O)n1 | 76.7 |
| CS(=O)(=O)C1=NC(S)=C[N]1 | CS(=O)(=O)c1nc(S)c[n-]1 | 79.6 |
| CS(=O)(=O)C1=NC(CO)=C[N]1 | CS(=O)(=O)c1nc(CO)c[n-]1 | 84.5 |
| CS(=O)(=O)c1nc(C([O])=O)c[nH]1 | CS(=O)(=O)c1nc(C(=O)[O-])c[nH]1 | 88.0 |
| CS(=O)(=O)C1=NC(C(N)=O)=C[N]1 | CS(=O)(=O)c1nc(C(N)=O)c[n-]1 | 92.7 |
| CS(=O)(=O)C1=NC(C=O)=C[N]1 | CS(=O)(=O)c1nc(C=O)c[n-]1 | 96.2 |
| CS(=O)(=O)C1=NC(C(=O)O)=C[N]1 | CS(=O)(=O)c1nc(C(=O)O)c[n-]1 | 100.8 |
| CS(=O)(=O)C1=NC([N+](=O)[O-])=C[N]1 | CS(=O)(=O)c1nc([N+](=O)[O-])c[n-]1 | 105.1 |